## Geometry (computed, gas phase, Å, at the energy minimum)

19
C6H9FOS2
C -0.301 1.764 0.357
H 0.136 1.327 3.091
C -0.417 0.580 -0.245
H -1.049 2.545 0.340
H 1.372 -2.129 -2.170
H -1.093 -2.800 -0.465
H 0.411 -0.120 -0.199
C 0.783 -2.614 -1.406
C 0.570 2.285 2.816
H 1.399 2.538 3.472
S -1.867 0.074 -1.067
O 2.053 0.902 1.126
H -0.177 3.077 2.833
C -1.237 -1.310 -2.050
H -2.140 -1.739 -2.487
S 1.240 2.139 1.152
C -0.503 -2.320 -1.235
F -0.448 -0.850 -3.081
H 1.266 -3.349 -0.781
SMILES: C=C[C@H](F)S/C=C/[S@@](C)=O

19
C6H9FOS2
S -0.495 -0.285 1.284
H 3.590 -1.736 -0.787
H -3.237 2.495 -1.290
C -1.599 1.139 1.452
C 3.048 -2.085 0.089
H 3.462 -3.028 0.439
H -3.132 0.459 0.056
H -0.013 1.056 -0.673
H -2.162 0.920 2.360
C -2.509 1.315 0.282
H 1.424 -0.514 -1.914
C 0.997 -0.768 -0.951
H -1.939 3.276 -0.222
C -2.561 2.423 -0.451
C 0.204 0.071 -0.279
F -0.873 2.291 1.675
S 1.343 -2.408 -0.380
H 3.062 -1.342 0.885
O 1.390 -3.280 -1.575
SMILES: C=C[C@H](F)S/C=C\[S@](C)=O

18
C6H9FS2
H 3.886 -1.185 0.988
S 0.275 0.490 1.293
F 1.741 -1.212 -0.077
C 1.165 -1.072 1.170
H -1.618 -0.828 0.470
C 2.201 -1.125 2.243
S -3.124 0.780 -1.389
H -1.055 1.923 -0.791
C -1.584 0.997 -0.596
H 1.817 -1.109 3.254
C 3.507 -1.173 1.998
H 4.217 -1.205 2.811
H -1.987 0.920 -3.515
C -1.110 0.113 0.288
H 0.439 -1.881 1.275
H -2.382 2.532 -2.864
H -3.655 1.522 -3.565
C -2.733 1.511 -2.991
SMILES: C=C[C@H](F)S/C=C/SC

24
C11H10F2S
F -1.734 0.722 -3.001
C 1.022 -2.976 3.285
C 1.751 -1.827 3.526
C 1.495 -0.707 2.744
C -0.619 2.724 -3.607
H -0.873 -0.315 -0.640
H -0.508 -3.952 2.158
C 0.049 -3.038 2.302
C 0.322 0.478 0.930
H 2.057 0.201 2.919
H -2.492 2.423 -4.512
H -1.545 3.918 -5.061
H -0.970 -1.949 0.781
C -1.609 3.039 -4.437
C -0.645 1.527 -2.717
C 0.530 -0.729 1.733
H 0.244 0.910 -2.846
H 0.800 1.380 1.297
H 2.496 -1.817 4.307
C -0.195 -1.910 1.534
F 1.257 -4.065 4.034
S -0.708 2.077 -1.000
C -0.390 0.550 -0.202
H 0.268 3.338 -3.528
SMILES: C=C[C@H](F)S/C=C/c1ccc(F)cc1

19
C6H9NO2S
H 0.000 1.309 -2.423
H -2.626 1.283 -0.837
N -1.963 -1.111 -1.047
C 1.828 -0.656 1.243
H -1.945 -2.121 -1.023
H 0.128 0.324 0.529
H -1.690 2.755 -1.451
H -0.886 -1.032 -2.804
H 2.691 0.290 4.117
C 0.890 -0.419 0.316
S 0.822 -1.189 -1.230
C -0.852 -0.606 -1.800
O 2.803 -0.241 3.319
H 2.626 -1.371 1.106
C -0.843 0.888 -1.892
H -1.931 -0.783 -0.090
C -1.768 1.683 -1.357
O 0.941 0.905 2.820
C 1.777 0.092 2.506
SMILES: C=C[C@H](N)S/C=C/C(=O)O

20
C6H10N2OS
H 1.134 -0.079 3.078
H 1.585 -1.130 1.087
H 1.366 -2.728 0.839
S -1.076 -1.576 -0.261
C -0.747 -0.617 2.289
H 0.168 0.491 0.018
N 0.117 2.191 -3.518
C -0.348 -0.082 -0.746
H -0.793 -2.679 1.770
H 0.486 3.098 -3.734
C -0.313 -1.762 1.426
H -0.903 -0.087 -2.792
C 0.075 0.126 3.028
N 1.109 -1.953 1.435
C -0.401 0.428 -1.983
H -0.308 0.947 3.615
C 0.255 1.731 -2.243
H -1.807 -0.403 2.267
H -0.488 1.739 -4.175
O 0.888 2.344 -1.401
SMILES: C=C[C@H](N)S/C=C/C(N)=O